## Geometry (computed, isolated molecules, Å, at the energy minimum)

34
C10H21OPSi
H -1.77 3.32 1.04
C 2.10 -0.19 1.46
H -2.04 1.64 0.56
H 0.10 -0.59 -2.29
H 0.11 -2.26 1.45
H 0.05 -2.26 -2.90
H -0.87 -0.97 -3.71
H 2.33 2.84 2.33
H 0.18 -0.12 2.38
C -0.53 -1.35 -2.75
C 0.65 0.16 1.42
H 2.24 -1.22 -0.37
H 1.99 2.17 -0.70
C 1.25 2.98 2.42
O -0.04 -0.50 0.35
C 2.76 -0.85 0.51
H -3.07 -2.86 -3.45
H -1.40 -3.49 -0.03
C -2.66 -3.14 -2.48
C -1.51 2.29 1.26
H -1.90 -3.91 -2.63
H 1.05 4.05 2.32
C 0.93 2.43 -0.59
H -1.87 2.06 2.27
H 0.96 2.68 3.43
Si 0.33 2.02 1.12
H 0.82 3.49 -0.80
H 3.81 -1.04 0.59
C -1.18 -2.45 -0.25
H -3.47 -3.55 -1.88
P -1.98 -1.64 -1.66
H 2.64 0.17 2.33
C -0.36 -1.80 0.58
H 0.37 1.87 -1.33

Structure: C=C[C@H](O/C=C\P(C)C)[Si](C)(C)C

32
C13H16ClOP
H -2.59 -3.03 -0.36
C -1.92 -0.99 -0.39
C 3.07 -1.83 -0.20
C 1.47 0.39 -0.71
C -1.15 1.41 -0.30
H 2.75 -1.69 0.83
H -3.82 3.28 -1.53
H 5.14 0.35 0.07
C 0.65 0.77 -1.69
H -2.04 -0.88 -1.46
O -0.61 1.25 -1.60
C -2.90 2.71 -1.54
H 4.07 -2.27 -0.20
Cl -2.47 -3.82 2.36
H 0.96 0.72 -2.73
H -0.42 1.95 0.32
H 4.16 1.78 -0.25
H 1.16 0.41 0.33
C 4.13 0.73 0.06
C -2.40 2.23 -0.41
C -2.23 -2.19 0.22
C -1.62 -1.26 2.37
H -2.41 2.55 -2.48
P 3.11 -0.24 -1.13
C -1.45 0.09 0.37
H -1.51 -1.38 3.44
C -1.30 -0.06 1.74
H 3.72 0.68 1.08
C -2.08 -2.32 1.60
H -0.93 0.76 2.33
H 2.39 -2.52 -0.70
H -2.91 2.40 0.54

Structure: C=C[C@H](O/C=C/P(C)C)c1ccc(Cl)cc1